Bonds broken and formed, computed (isolated molecules, 298.15 K, bond dissociation enthalpies in kcal/mol, machine-learned potential, ±0.6 kcal/mol)

N#CCc1c[nH]c2ccccc12 + N (ammonia) → N#CCN + c1ccc2[nH]ccc2c1 (indole); broken C-C in N#CCc1c[nH]c2ccccc12 102.6, N-H in N (ammonia) 107.2; formed C-N in N#CCN 77.8, C-H in c1ccc2[nH]ccc2c1 (indole) 119.8; ΔH 209.8 - 197.6 = 12.2 kcal/mol

O=Cc1ccc2cc(S)oc2c1 + N (ammonia) → NS + O=Cc1ccc2ccoc2c1; broken S-C in O=Cc1ccc2cc(S)oc2c1 94.6, N-H in N (ammonia) 107.2; formed S-N in NS 66.6, C-H in O=Cc1ccc2ccoc2c1 119.6; ΔH 201.8 - 186.2 = 15.6 kcal/mol